## Calculated conformers (isolated molecules, atoms numbered as in the SMILES, hydrogens last, ±0.4 kJ/mol)

### CN[C@@H]1CC[C@@H]2[C@H](CCC[C@@H]2O)O1

conformer: shape | energy above the lowest (kJ/mol)
- 1: C1-N2-C3-C4 -178°; C10-C11-O12-H32 169° | 0.0
- 2: C1-N2-C3-C4 -178°; C10-C11-O12-H32 50° | 1.7
- 3: C1-N2-C3-C4 -178°; C10-C11-O12-H32 -48° | 4.0
- 4: C1-N2-C3-C4 -171°; C10-C11-O12-H32 59° | 4.9
- 5: C1-N2-C3-C4 61°; C10-C11-O12-H32 49° | 7.4

### N[C@@H]1[C@@H](S(N)(=O)=O)C[C@](NO)(S(N)(=O)=O)N1B(O)O

- 1: H20-N1-C2-C3 57°; C2-C3-S4-N5 -179°; C3-S4-N5-H24 71°; C8-C9-N10-O11 -44°; C9-N10-O11-H29 -78°; hydrogen bond N10-H···O6 2.18 Å; hydrogen bond O11-H···O14 2.04 Å; hydrogen bond O18-H···N1 2.21 Å | 0.0
- 2: H20-N1-C2-C3 -65°; C2-C3-S4-N5 -173°; C3-S4-N5-H24 113°; C8-C9-N10-O11 -63°; C9-N10-O11-H29 -126°; hydrogen bond O18-H···N1 1.93 Å | 9.1
- 3: H20-N1-C2-C3 -62°; C2-C3-S4-N5 -173°; C3-S4-N5-H24 -72°; C8-C9-N10-O11 62°; C9-N10-O11-H29 -127°; hydrogen bond N10-H···O19 2.26 Å; hydrogen bond O18-H···N1 1.97 Å; hydrogen bond O19-H···O14 1.87 Å | 11.8
- 4: H20-N1-C2-C3 -176°; C2-C3-S4-N5 -63°; C3-S4-N5-H24 75°; C8-C9-N10-O11 -44°; C9-N10-O11-H29 -76°; hydrogen bond N1-H···O15 2.26 Å; hydrogen bond N10-H···O7 2.17 Å; hydrogen bond O11-H···O14 2.03 Å | 16.5
- 5: H20-N1-C2-C3 65°; C2-C3-S4-N5 180°; C3-S4-N5-H24 -70°; C8-C9-N10-O11 -37°; C9-N10-O11-H29 -92°; hydrogen bond O11-H···O14 2.28 Å | 18.5

### FC(F)CSCc1ccccc1

- 1: F1-C2-C4-S5 69°; C2-C4-S5-C6 -80°; C4-S5-C6-C7 -58°; S5-C6-C7-C8 110° | 0.0
- 2: F1-C2-C4-S5 177°; C2-C4-S5-C6 -93°; C4-S5-C6-C7 60°; S5-C6-C7-C8 70° | 4.6
- 3: F1-C2-C4-S5 59°; C2-C4-S5-C6 81°; C4-S5-C6-C7 54°; S5-C6-C7-C8 67° | 6.0
- 4: F1-C2-C4-S5 -68°; C2-C4-S5-C6 81°; C4-S5-C6-C7 177°; S5-C6-C7-C8 -88° | 7.2
- 5: F1-C2-C4-S5 68°; C2-C4-S5-C6 73°; C4-S5-C6-C7 51°; S5-C6-C7-C8 -117° | 7.5

### O=C(O)N[N+](=O)[O-]

- 1: O1-C2-O3-H8 -180°; O1-C2-N4-N5 179°; C2-N4-N5-O6 -179°; hydrogen bond O3-H···O7 1.73 Å | 0.0
- 2: O1-C2-O3-H8 0°; O1-C2-N4-N5 1°; C2-N4-N5-O6 180° | 13.9

### NS(=O)(=O)[C@@H]1CCCC[C@@H]1C(=O)C#C[C@H](O)C1CCCCC1

- 1: H23-N1-S2-O3 22°; N1-S2-C5-C6 175°; C9-C10-C11-O12 126°; C14-C15-O16-H36 48°; C14-C15-C17-C18 -54°; S2 on C5 equatorial; C11 on C10 axial; C15 on C17 axial | 0.0
- 2: H23-N1-S2-O3 3°; N1-S2-C5-C6 177°; C9-C10-C11-O12 -21°; C14-C15-O16-H36 53°; C14-C15-C17-C18 -71°; hydrogen bond N1-H···O16 2.08 Å; hydrogen bond O16-H···O4 2.08 Å | 6.1
- 3: H23-N1-S2-O3 -107°; N1-S2-C5-C6 175°; C9-C10-C11-O12 127°; C14-C15-O16-H36 42°; C14-C15-C17-C18 63°; S2 on C5 equatorial; C11 on C10 axial; C15 on C17 axial | 8.9
- 4: H23-N1-S2-O3 130°; N1-S2-C5-C6 -66°; C9-C10-C11-O12 -34°; C14-C15-O16-H36 40°; C14-C15-C17-C18 -177°; hydrogen bond O16-H···O4 2.04 Å | 11.2

### NS(=O)(=O)[C@@H]1CCCC[C@H]1C(=O)C#C[C@@H](O)C1CCCCC1

- 1: H23-N1-S2-O3 -6°; N1-S2-C5-C6 -169°; C9-C10-C11-O12 131°; C14-C15-O16-H36 58°; C14-C15-C17-C18 64°; S2 on C5 axial; C11 on C10 axial; C15 on C17 equatorial | 0.0
- 2: H23-N1-S2-O3 -7°; N1-S2-C5-C6 -168°; C9-C10-C11-O12 128°; C14-C15-O16-H36 -53°; C14-C15-C17-C18 -178°; S2 on C5 axial; C11 on C10 axial; C15 on C17 equatorial | 0.2
- 3: H23-N1-S2-O3 -124°; N1-S2-C5-C6 -63°; C9-C10-C11-O12 127°; C14-C15-O16-H36 54°; C14-C15-C17-C18 -63°; S2 on C5 axial; C11 on C10 axial; C15 on C17 equatorial | 1.1
- 4: H23-N1-S2-O3 134°; N1-S2-C5-C6 -64°; C9-C10-C11-O12 130°; C14-C15-O16-H36 57°; C14-C15-C17-C18 -63°; S2 on C5 axial; C11 on C10 axial; C15 on C17 equatorial | 1.6
- 5: H23-N1-S2-O3 -126°; N1-S2-C5-C6 -63°; C9-C10-C11-O12 -11°; C14-C15-O16-H36 -46°; C14-C15-C17-C18 180°; S2 on C5 axial; C11 on C10 axial; C15 on C17 equatorial | 1.8